# Bonds broken and formed (calculated, isolated molecules, 298.15 K, bond dissociation enthalpies in kJ/mol, ±2 kJ/mol)

N#CC(N)(F)Cc1ccc(N)cc1 + CCl -> CF + N#CC(N)(Cl)Cc1ccc(N)cc1
Broken: F-C in N#CC(N)(F)Cc1ccc(N)cc1 423.6, C-Cl in CCl 349.7
Formed: F-C in CF 461.5, C-Cl in N#CC(N)(Cl)Cc1ccc(N)cc1 282.5
ΔH = 773.3 - 744.0 = 29.3 kJ/mol

N#CC(N)CC=O + Br -> N#CC(N)CBr + C=O
Broken: C-C in N#CC(N)CC=O 353.5, Br-H in Br 364.7
Formed: C-Br in N#CC(N)CBr 296.7, C-H in C=O 368.5
ΔH = 718.2 - 665.2 = 53.0 kJ/mol

N#CC(N)CCc1ccccc1 + N -> NCCc1ccccc1 + N#CCN
Broken: C-C in N#CC(N)CCc1ccccc1 317.8, N-H in N 448.6
Formed: C-N in NCCc1ccccc1 363.1, C-H in N#CCN 350.9
ΔH = 766.4 - 714.0 = 52.4 kJ/mol